# Computed reaction energies (gas phase, 298.15 K, ±3 kJ/mol)

{"reaction": "O=C(O)CN(O)C(=O)O + C → CCN(O)C(=O)O + O=CO", "reaction_enthalpy_kj_per_mol": 31}
{"reaction": "O=C(O)CN(O)C(=O)O + CO → COC(=O)CN(O)C(=O)O + O", "reaction_enthalpy_kj_per_mol": -20}
{"reaction": "O=C(O)CN(O)C(=O)O → CN(O)C(=O)O + O=C=O", "reaction_enthalpy_kj_per_mol": -29}
{"reaction": "O=C(O)CN(O)C(=O)O + ClCl → O=C(O)C(Cl)N(O)C(=O)O + Cl", "reaction_enthalpy_kj_per_mol": -88}
{"reaction": "O=C(O)CN(O)C(=O)O + CO → COC(=O)N(O)CC(=O)O + O", "reaction_enthalpy_kj_per_mol": -19}
{"reaction": "O=C(O)CN(O)C(=O)O + C → CC(=O)O + CN(O)C(=O)O", "reaction_enthalpy_kj_per_mol": 9}
{"reaction": "O=C(O)CN(O)C(=O)O + CN → CNC(=O)N(O)CC(=O)O + O", "reaction_enthalpy_kj_per_mol": -43}
{"reaction": "O=C(O)CN(O)C(=O)O + CN → CNC(=O)CN(O)C(=O)O + O", "reaction_enthalpy_kj_per_mol": -32}
{"reaction": "CCNC(=O)C(C#N)CO + O → CCN + N#CC(CO)C(=O)O", "reaction_enthalpy_kj_per_mol": 48}
{"reaction": "CCNC(=O)C(C#N)CO → CCNC(=O)C(C#N)C=O + [H][H]", "reaction_enthalpy_kj_per_mol": 105}
{"reaction": "CCNC(=O)C(C#N)CO + O → CCNC(=O)C(CO)C(N)=O", "reaction_enthalpy_kj_per_mol": -99}
{"reaction": "CCNC(=O)C(C#N)CO → C=C(C#N)C(=O)NCC + O", "reaction_enthalpy_kj_per_mol": 36}
{"reaction": "CCNC(=O)C(C#N)CO + ClCl → CC(Cl)NC(=O)C(C#N)CO + Cl", "reaction_enthalpy_kj_per_mol": -126}
{"reaction": "CCNC(=O)C(C#N)CO + C → CCNC(=O)C(C)C#N + CO", "reaction_enthalpy_kj_per_mol": 31}
{"reaction": "CCNC(=O)C(C#N)CO + ClCl → CCNC(=O)C(Cl)(C#N)CO + Cl", "reaction_enthalpy_kj_per_mol": -93}
{"reaction": "CCNC(=O)C(C#N)CO + C → CC(C#N)CO + CCNC=O", "reaction_enthalpy_kj_per_mol": 39}
{"reaction": "CN(C)C1CCN([N+](=O)[O-])C1 + ClCl → CN(C)C1CC(Cl)N([N+](=O)[O-])C1 + Cl", "reaction_enthalpy_kj_per_mol": -128}
{"reaction": "CN(C)C1CCN([N+](=O)[O-])C1 + ClCl → CN(C)C1CCN([N+](=O)[O-])C1Cl + Cl", "reaction_enthalpy_kj_per_mol": -123}
{"reaction": "N=C(CCC(=O)O)OCC1CC1 + C → CCCC(=N)OCC1CC1 + O=CO", "reaction_enthalpy_kj_per_mol": 41}
{"reaction": "N=C(CCC(=O)O)OCC1CC1 + ClCl → N=C(CC(Cl)C(=O)O)OCC1CC1 + Cl", "reaction_enthalpy_kj_per_mol": -106}
{"reaction": "N=C(CCC(=O)O)OCC1CC1 + [H][H] → CCCCOC(=N)CCC(=O)O", "reaction_enthalpy_kj_per_mol": -149}
{"reaction": "N=C(CCC(=O)O)OCC1CC1 → CCC(=N)OCC1CC1 + O=C=O", "reaction_enthalpy_kj_per_mol": -27}
{"reaction": "N=C(CCC(=O)O)OCC1CC1 + C → CC(=O)O + CCC(=N)OCC1CC1", "reaction_enthalpy_kj_per_mol": 11}
{"reaction": "N=C(CCC(=O)O)OCC1CC1 + CO → COC(=O)CCC(=N)OCC1CC1 + O", "reaction_enthalpy_kj_per_mol": -20}
{"reaction": "N=C(CCC(=O)O)OCC1CC1 + [H][H] → CC(C)COC(=N)CCC(=O)O", "reaction_enthalpy_kj_per_mol": -160}
{"reaction": "N=C(CCC(=O)O)OCC1CC1 + ClCl → N=C(CCC(=O)O)OCC1(Cl)CC1 + Cl", "reaction_enthalpy_kj_per_mol": -124}
{"reaction": "C#CN1CCN(C(F)(F)F)CC1 + [H][H] → C=CN1CCN(C(F)(F)F)CC1", "reaction_enthalpy_kj_per_mol": -197}
{"reaction": "C#CN1CCN(C(F)(F)F)CC1 + ClCl → C#CN1CCN(C(F)(F)F)CC1Cl + Cl", "reaction_enthalpy_kj_per_mol": -130}
{"reaction": "C#CN1CCN(C(F)(F)F)CC1 + ClCl → C#CN1CCN(C(F)(F)F)C(Cl)C1 + Cl", "reaction_enthalpy_kj_per_mol": -124}
{"reaction": "NCCC(=NO)c1ccco1 + O[N+](=O)[O-] → NCCC(=NO)c1ccc([N+](=O)[O-])o1 + O", "reaction_enthalpy_kj_per_mol": -105}
{"reaction": "NCCC(=NO)c1ccco1 + [H][H] → NCCC(NO)c1ccco1", "reaction_enthalpy_kj_per_mol": -48}
{"reaction": "NCCC(=NO)c1ccco1 + ClCl → NCCC(=NO)c1occc1Cl + Cl", "reaction_enthalpy_kj_per_mol": -99}
{"reaction": "NCCC(=NO)c1ccco1 + C → Cc1ccco1 + NCCC=NO", "reaction_enthalpy_kj_per_mol": 30}
{"reaction": "NCCC(=NO)c1ccco1 + ClCl → NC(Cl)CC(=NO)c1ccco1 + Cl", "reaction_enthalpy_kj_per_mol": -148}
{"reaction": "NCCC(=NO)c1ccco1 + ClCl → NCCC(=NO)c1cc(Cl)co1 + Cl", "reaction_enthalpy_kj_per_mol": -108}
{"reaction": "NCCC(=NO)c1ccco1 + C → CCC(=NO)c1ccco1 + CN", "reaction_enthalpy_kj_per_mol": 22}
{"reaction": "NCCC(=NO)c1ccco1 + O[N+](=O)[O-] → NCCC(=NO)c1cc([N+](=O)[O-])co1 + O", "reaction_enthalpy_kj_per_mol": -110}